# Torsional energies, computed (isolated molecules, the rest relaxed at each angle, atoms numbered as in the SMILES, hydrogens last, machine-learned potential, ±0.4 kJ/mol)

## C[C@@H](F)c1ccc(Cl)cc1

C1-C2-C4-C5 angle (degrees)  energy (kJ/mol)
0                            5
15                           4
30                           4
45                           3
60                           1
75                           0
90                           0
105                          0
120                          1
135                          3
150                          5
165                          5
180                          5
195                          4
210                          4
225                          3
240                          1
255                          0
270                          0
285                          0
300                          1
315                          3
330                          5
345                          5

## C=NCC(F)(F)F

C1-N2-C3-C4 angle (degrees)  energy (kJ/mol)
0                            7
15                           8
30                           11
45                           13
60                           12
75                           8
90                           4
105                          1
120                          0
135                          0
150                          2
165                          5
180                          6
195                          5
210                          2
225                          0
240                          0
255                          1
270                          4
285                          8
300                          12
315                          13
330                          11
345                          8

## C[S@@](=O)/C=C/c1cccs1

C4-C5-C6-C7 angle (degrees)  energy (kJ/mol)
0                            5
15                           6
30                           7
45                           10
60                           14
75                           19
90                           21
105                          20
120                          14
135                          9
150                          4
165                          1
180                          0
195                          1
210                          4
225                          8
240                          14
255                          20
270                          21
285                          19
300                          15
315                          10
330                          7
345                          6